# Computed geometry of CC(=O)c1cc(C=O)cc(N(N)/C=N\O)n1, C9H10N4O3 (gas phase, Å, at the energy minimum)

26
CC(=O)c1cc(C=O)cc(N(N)/C=N\O)n1 C9H10N4O3
H -0.95 -2.02 -1.50
H 0.94 1.95 2.64
H 2.44 -2.16 1.16
N 0.37 0.39 0.45
H -2.49 0.50 -2.63
C -0.28 -1.56 -0.79
C 0.99 -3.69 -0.58
H 1.84 -4.17 -0.08
O 3.17 -0.19 2.50
C -1.76 1.79 -0.37
N -2.36 -0.08 -1.81
H 2.67 2.22 2.98
C 0.77 -2.26 -0.22
H 2.00 2.42 1.34
C 2.25 0.40 1.98
C 1.95 1.84 2.26
C 1.61 -1.65 0.69
O 0.30 -4.30 -1.36
H -1.42 1.93 0.64
N -1.44 0.57 -0.97
H -3.26 -0.12 -1.34
C -0.43 -0.22 -0.42
N -2.41 2.77 -0.87
H -3.14 3.40 -2.46
C 1.37 -0.31 0.99
O -2.73 2.57 -2.23

Rotational constants (GHz): 0.607, 0.384, 0.238